Electron affinities of radicals (calculated, isolated molecules, 298.15 K, machine-learned potential, ±0.7 kcal/mol)

radical	anion	electron affinity (kcal/mol)
Cc1cc(C(O)c2c(S)cccc2O[CH]S(N)(=O)=O)n[nH]1	Cc1cc(C(O)c2c(S)cccc2O[CH-]S(N)(=O)=O)n[nH]1	52.5
Cc1cc(C(O)c2c([S])cccc2OCS(N)(=O)=O)n[nH]1	Cc1cc(C(O)c2c([S-])cccc2OCS(N)(=O)=O)n[nH]1	68.5
CC1=CC(C(O)c2c(S)cccc2OCS(N)(=O)=O)=N[N]1	Cc1cc(C(O)c2c(S)cccc2OCS(N)(=O)=O)n[n-]1	84.4
Cc1cc(C(O)c2c(S)cccc2OCS([NH])(=O)=O)n[nH]1	Cc1cc(C(O)c2c(S)cccc2OCS([NH-])(=O)=O)n[nH]1	90.7